Computed conformers (isolated molecules, atoms numbered as in the SMILES, hydrogens last, machine-learned potential, ±0.1 kcal/mol)

CC(=O)N[C@H]1CCC[C@H](OC(C)=O)O1

| conformer | shape | relative energy (kcal/mol) |
| --- | --- | --- |
| 1 | C1-C2-N4-C5 175°; C2-N4-C5-C6 85°; C8-C9-O10-C11 157°; C9-O10-C11-C12 176°; N4 on C5 equatorial; O10 on C9 axial | 0.00 |
| 2 | C1-C2-N4-C5 176°; C2-N4-C5-C6 85°; C8-C9-O10-C11 86°; C9-O10-C11-C12 177°; N4 on C5 equatorial; O10 on C9 axial | 0.42 |
| 3 | C1-C2-N4-C5 -167°; C2-N4-C5-C6 -56°; C8-C9-O10-C11 84°; C9-O10-C11-C12 178°; N4 on C5 equatorial; O10 on C9 axial | 2.48 |
| 4 | C1-C2-N4-C5 174°; C2-N4-C5-C6 74°; C8-C9-O10-C11 167°; C9-O10-C11-C12 177° | 3.61 |
| 5 | C1-C2-N4-C5 176°; C2-N4-C5-C6 80°; C8-C9-O10-C11 82°; C9-O10-C11-C12 178° | 5.04 |

CC(=O)N[C@H]1CCC[C@@H](OC(C)=O)O1

| conformer | shape | relative energy (kcal/mol) |
| --- | --- | --- |
| 1 | C1-C2-N4-C5 -19°; C2-N4-C5-C6 171°; C8-C9-O10-C11 -164°; C9-O10-C11-C12 -175°; N4 on C5 equatorial; O10 on C9 equatorial | 0.00 |
| 2 | C1-C2-N4-C5 174°; C2-N4-C5-C6 82°; C8-C9-O10-C11 -158°; C9-O10-C11-C12 -176°; N4 on C5 equatorial; O10 on C9 equatorial | 0.89 |
| 3 | C1-C2-N4-C5 176°; C2-N4-C5-C6 81°; C8-C9-O10-C11 -158°; C9-O10-C11-C12 -175°; N4 on C5 equatorial; O10 on C9 equatorial | 0.90 |
| 4 | C1-C2-N4-C5 176°; C2-N4-C5-C6 83°; C8-C9-O10-C11 -86°; C9-O10-C11-C12 -178°; N4 on C5 equatorial; O10 on C9 equatorial | 1.76 |

O=C1CC[C@H](O)C[C@H]1O

| conformer | shape | relative energy (kcal/mol) |
| --- | --- | --- |
| 1 | C4-C5-O6-H15 179°; C7-C8-O9-H19 125°; hydrogen bond O9-H···O1 2.02 Å | 0.00 |
| 2 | C4-C5-O6-H15 67°; C7-C8-O9-H19 126°; hydrogen bond O9-H···O1 2.03 Å | 0.28 |
| 3 | C4-C5-O6-H15 174°; C7-C8-O9-H19 132°; hydrogen bond O9-H···O1 2.06 Å | 4.20 |
| 4 | C4-C5-O6-H15 56°; C7-C8-O9-H19 133°; hydrogen bond O9-H···O1 2.06 Å | 4.75 |
| 5 | C4-C5-O6-H15 172°; C7-C8-O9-H19 143°; hydrogen bond O9-H···O1 2.08 Å | 5.13 |

19
O=C1CC[C@H](O)C[C@H]1O conformer 1, 0.00 kcal/mol
O -1.968 0.371 -1.763
C -1.259 0.031 -0.839
C -0.649 -1.334 -0.699
C 0.873 -1.215 -0.554
C 1.255 -0.269 0.572
O 0.810 -0.878 1.782
C 0.625 1.103 0.370
C -0.898 1.023 0.247
O -1.443 2.284 -0.028
H -0.929 -1.938 -1.558
H -1.052 -1.795 0.205
H 1.303 -0.837 -1.483
H 1.305 -2.196 -0.364
H 2.344 -0.165 0.590
H 1.058 -0.310 2.515
H 0.877 1.771 1.196
H 1.021 1.555 -0.541
H -1.306 0.630 1.184
H -1.967 2.169 -0.833

19
O=C1CC[C@H](O)C[C@H]1O conformer 2, 0.28 kcal/mol
O -2.311 0.819 1.065
C -1.271 0.682 0.454
C 0.020 1.353 0.831
C 1.126 0.307 1.003
C 1.242 -0.593 -0.223
O 1.610 0.156 -1.380
C -0.085 -1.261 -0.536
C -1.203 -0.239 -0.746
O -2.431 -0.882 -0.952
H -0.134 1.937 1.736
H 0.295 2.028 0.018
H 0.916 -0.317 1.874
H 2.079 0.805 1.190
H 1.991 -1.367 -0.031
H 2.502 0.484 -1.257
H -0.366 -1.914 0.292
H 0.004 -1.874 -1.431
H -0.948 0.381 -1.612
H -3.035 -0.506 -0.297

19
O=C1CC[C@H](O)C[C@H]1O conformer 3, 4.20 kcal/mol
O 0.349 -2.729 0.484
C 0.289 -1.522 0.397
C 1.497 -0.617 0.432
C 1.105 0.842 0.629
C 0.114 1.337 -0.427
O -0.612 2.384 0.207
C -0.815 0.221 -0.920
C -1.038 -0.830 0.158
O -2.022 -1.756 -0.207
H 2.176 -0.970 1.207
H 2.014 -0.759 -0.522
H 0.621 0.962 1.599
H 1.986 1.480 0.639
H 0.662 1.740 -1.283
H -1.190 2.789 -0.443
H -0.393 -0.267 -1.802
H -1.776 0.641 -1.217
H -1.320 -0.320 1.089
H -1.647 -2.627 -0.018

19
O=C1CC[C@H](O)C[C@H]1O conformer 4, 4.75 kcal/mol
O -0.217 1.536 2.324
C -0.224 0.940 1.269
C -0.136 1.622 -0.075
C -0.485 0.661 -1.207
C 0.413 -0.583 -1.207
O -0.255 -1.680 -1.821
C 0.787 -1.030 0.207
C -0.241 -0.575 1.235
O 0.026 -1.101 2.504
H -0.773 2.504 -0.065
H 0.893 1.980 -0.173
H -0.423 1.170 -2.169
H -1.516 0.324 -1.089
H 1.333 -0.366 -1.759
H -0.529 -1.417 -2.702
H 0.867 -2.114 0.223
H 1.760 -0.625 0.492
H -1.238 -0.887 0.896
H -0.042 -0.357 3.117

NC[C@@H]1C=C[C@@H](CC(=O)O)C=C1

| conformer | shape | relative energy (kcal/mol) |
| --- | --- | --- |
| 1 | H13-N1-C2-C3 -58°; N1-C2-C3-C4 62°; C5-C6-C7-C8 -66°; C6-C7-C8-O9 -14°; C7-C8-O10-H23 178° | 0.00 |
| 2 | H13-N1-C2-C3 -59°; N1-C2-C3-C4 62°; C5-C6-C7-C8 -175°; C6-C7-C8-O9 -121°; C7-C8-O10-H23 -180° | 0.95 |
| 3 | H13-N1-C2-C3 73°; N1-C2-C3-C4 -171°; C5-C6-C7-C8 -67°; C6-C7-C8-O9 -12°; C7-C8-O10-H23 178° | 1.24 |
| 4 | H13-N1-C2-C3 -63°; N1-C2-C3-C4 -173°; C5-C6-C7-C8 -168°; C6-C7-C8-O9 12°; C7-C8-O10-H23 -178° | 1.39 |
| 5 | H13-N1-C2-C3 -63°; N1-C2-C3-C4 -174°; C5-C6-C7-C8 -67°; C6-C7-C8-O9 -13°; C7-C8-O10-H23 178° | 1.42 |